# Reaction enthalpies from bond strengths (computed, isolated molecules, 298.15 K, bond dissociation enthalpies in kcal/mol, machine-learned potential, ±0.5 kcal/mol)

NC(Cl)C(=O)NC[N+](=O)[O-] + hydrogen chloride, Cl → NC(Cl)C(=O)Cl + NC[N+](=O)[O-]: ΔH 15.4 kcal/mol
  broken: C-N in NC(Cl)C(=O)NC[N+](=O)[O-] 97.6, Cl-H in hydrogen chloride, Cl 103.0
  formed: C-Cl in NC(Cl)C(=O)Cl 83.7, N-H in NC[N+](=O)[O-] 101.5